Enthalpies of homolysis, computed (isolated molecules, 298.15 K, some bonds left out, ±0.6 kcal/mol)

**O=C(C=COc1ccccc1)CS**

bond: radicals formed; enthalpy of homolysis (kcal/mol)
C-H: O=C([C]=COc1ccccc1)CS + [H]; 114.6
C-H: O=C(C=COc1[c]cccc1)CS + [H]; 114.4
C-H: O=C(C=COc1cc[c]cc1)CS + [H]; 113.7
C-H: O=C(C=COc1c[c]ccc1)CS + [H]; 113.0
C-H: O=C(C=[C]Oc1ccccc1)CS + [H]; 108.8
C-C: O=[C]CS + [CH]=COc1ccccc1; 101.0
S-H: O=C(C=COc1ccccc1)C[S] + [H]; 87.4
C-O: [CH]=CC(=O)CS + [O]c1ccccc1; 81.5
C-H: O=C([CH]S)C=COc1ccccc1 + [H]; 80.7
C-O: [O]C=CC(=O)CS + [c]1ccccc1; 79.9
C-C: O=[C]C=COc1ccccc1 + [CH2]S; 76.0
C-S: [CH2]C(=O)C=COc1ccccc1 + [SH]; 68.2

**O=C(C=CS)Cc1ccco1**

C-H: O=C(C=CS)Cc1cc[c]o1 + [H]; 120.0
C-H: O=C(C=CS)Cc1[c]cco1 + [H]; 120.0
C-H: O=C(C=CS)Cc1c[c]co1 + [H]; 120.0
C-H: O=C([C]=CS)Cc1ccco1 + [H]; 110.9
C-H: O=C(C=[C]S)Cc1ccco1 + [H]; 106.2
C-C: [CH2]C(=O)C=CS + [c]1ccco1; 105.2
C-C: O=[C]Cc1ccco1 + [CH]=CS; 100.7
C-S: [CH]=CC(=O)Cc1ccco1 + [SH]; 90.4
S-H: O=C(C=C[S])Cc1ccco1 + [H]; 81.2
C-H: O=C([CH]c1ccco1)C=CS + [H]; 81.2
C-C: O=[C]C=CS + [CH2]c1ccco1; 69.4

**O=C(C=C[N+](=O)[O-])CCc1ccccc1**

C-H: O=C(C=[C][N+](=O)[O-])CCc1ccccc1 + [H]; 115.4
C-H: O=C(C=C[N+](=O)[O-])CCc1cc[c]cc1 + [H]; 113.3
C-H: O=C(C=C[N+](=O)[O-])CCc1c[c]ccc1 + [H]; 112.9
C-H: O=C(C=C[N+](=O)[O-])CCc1[c]cccc1 + [H]; 112.4
C-H: O=C([C]=C[N+](=O)[O-])CCc1ccccc1 + [H]; 110.3
C-C: [CH2]CC(=O)C=C[N+](=O)[O-] + [c]1ccccc1; 103.0
C-C: O=[C]CCc1ccccc1 + [CH]=C[N+](=O)[O-]; 96.2
C-H: O=C([CH]Cc1ccccc1)C=C[N+](=O)[O-] + [H]; 90.2
C-H: O=C(C=C[N+](=O)[O-])C[CH]c1ccccc1 + [H]; 88.2
C-C: O=[C]C=C[N+](=O)[O-] + [CH2]Cc1ccccc1; 78.0
C-C: [CH2]C(=O)C=C[N+](=O)[O-] + [CH2]c1ccccc1; 71.6
C-N: [CH]=CC(=O)CCc1ccccc1 + O=[N+][O-]; 68.7

**O=C(C=C[SiH3])Cc1ccc(C(F)(F)F)cc1**

C-F: O=C(C=C[SiH3])Cc1ccc([C](F)F)cc1 + [F]; 119.0
C-H: O=C(C=C[SiH3])Cc1c[c]c(C(F)(F)F)cc1 + [H]; 114.2
C-H: O=C(C=C[SiH3])Cc1[c]cc(C(F)(F)F)cc1 + [H]; 113.3
C-C: O=C(C=C[SiH3])Cc1cc[c]cc1 + F[C](F)F; 110.6
C-H: O=C(C=[C][SiH3])Cc1ccc(C(F)(F)F)cc1 + [H]; 104.8
C-H: O=C([C]=C[SiH3])Cc1ccc(C(F)(F)F)cc1 + [H]; 103.6
C-Si: [CH]=CC(=O)Cc1ccc(C(F)(F)F)cc1 + [SiH3]; 97.1
C-C: [CH2]C(=O)C=C[SiH3] + FC(F)(F)c1cc[c]cc1; 96.5
C-C: O=[C]Cc1ccc(C(F)(F)F)cc1 + [CH]=C[SiH3]; 94.0
C-H: O=C([CH]c1ccc(C(F)(F)F)cc1)C=C[SiH3] + [H]; 84.4
C-C: O=[C]C=C[SiH3] + [CH2]c1ccc(C(F)(F)F)cc1; 72.2

**O=C(C=Cc1ccc(Cl)cc1)CC1CO1**

C-C: [CH]=CC(=O)CC1CO1 + Clc1cc[c]cc1; 118.3
C-H: O=C(C=Cc1c[c]c(Cl)cc1)CC1CO1 + [H]; 114.5
C-H: O=C(C=Cc1[c]cc(Cl)cc1)CC1CO1 + [H]; 112.6
C-H: O=C([C]=Cc1ccc(Cl)cc1)CC1CO1 + [H]; 109.4
C-H: O=C(C=Cc1ccc(Cl)cc1)CC1[CH]O1 + [H]; 104.3
C-H: O=C(C=Cc1ccc(Cl)cc1)C[C]1CO1 + [H]; 103.4
C-H: O=C(C=[C]c1ccc(Cl)cc1)CC1CO1 + [H]; 102.6
C-C: O=[C]CC1CO1 + [CH]=Cc1ccc(Cl)cc1; 97.7
C-Cl: O=C(C=Cc1cc[c]cc1)CC1CO1 + [Cl]; 97.1
C-H: O=C([CH]C1CO1)C=Cc1ccc(Cl)cc1 + [H]; 90.4
C-C: [CH2]C(=O)C=Cc1ccc(Cl)cc1 + [CH]1CO1; 89.9
C-C: O=[C]C=Cc1ccc(Cl)cc1 + [CH2]C1CO1; 81.1

**O=C(C=Cc1ccc(F)cc1)CF**

C-F: O=C(C=Cc1cc[c]cc1)CF + [F]; 126.7
C-C: [CH]=CC(=O)CF + Fc1cc[c]cc1; 119.7
C-H: O=C(C=Cc1c[c]c(F)cc1)CF + [H]; 115.3
C-H: O=C(C=Cc1[c]cc(F)cc1)CF + [H]; 112.8
C-H: O=C([C]=Cc1ccc(F)cc1)CF + [H]; 112.1
C-H: O=C(C=[C]c1ccc(F)cc1)CF + [H]; 105.6
C-F: [CH2]C(=O)C=Cc1ccc(F)cc1 + [F]; 104.0
C-C: O=[C]CF + [CH]=Cc1ccc(F)cc1; 98.5
C-H: O=C([CH]F)C=Cc1ccc(F)cc1 + [H]; 90.6
C-C: O=[C]C=Cc1ccc(F)cc1 + [CH2]F; 82.8

**O=C(C=Cc1ccc([N+](=O)[O-])cc1)CC1CCC1**

C-C: [CH]=CC(=O)CC1CCC1 + O=[N+]([O-])c1cc[c]cc1; 117.2
C-H: O=C(C=Cc1c[c]c([N+](=O)[O-])cc1)CC1CCC1 + [H]; 115.7
C-H: O=C(C=Cc1[c]cc([N+](=O)[O-])cc1)CC1CCC1 + [H]; 113.9
C-H: O=C([C]=Cc1ccc([N+](=O)[O-])cc1)CC1CCC1 + [H]; 109.7
C-H: O=C(C=[C]c1ccc([N+](=O)[O-])cc1)CC1CCC1 + [H]; 102.0
C-H: O=C(C=Cc1ccc([N+](=O)[O-])cc1)CC1[CH]CC1 + [H]; 100.3
C-H: O=C(C=Cc1ccc([N+](=O)[O-])cc1)CC1C[CH]C1 + [H]; 100.3
C-H: O=C(C=Cc1ccc([N+](=O)[O-])cc1)C[C]1CCC1 + [H]; 98.5
C-C: O=[C]CC1CCC1 + [CH]=Cc1ccc([N+](=O)[O-])cc1; 96.1
C-H: O=C([CH]C1CCC1)C=Cc1ccc([N+](=O)[O-])cc1 + [H]; 90.1
C-C: [CH2]C(=O)C=Cc1ccc([N+](=O)[O-])cc1 + [CH]1CCC1; 84.6
C-C: O=[C]C=Cc1ccc([N+](=O)[O-])cc1 + [CH2]C1CCC1; 76.5

**O=C(C=Cc1ccco1)CB(O)O**

B-O: O=C(C=Cc1ccco1)C[B]O + [OH]; 149.7
C-C: [CH]=CC(=O)CB(O)O + [c]1ccco1; 128.1
C-H: O=C(C=Cc1[c]cco1)CB(O)O + [H]; 119.9
C-H: O=C(C=Cc1c[c]co1)CB(O)O + [H]; 119.9
C-H: O=C(C=Cc1cc[c]o1)CB(O)O + [H]; 119.5
O-H: [O]B(O)CC(=O)C=Cc1ccco1 + [H]; 115.6
C-H: O=C([C]=Cc1ccco1)CB(O)O + [H]; 112.0
C-H: O=C(C=[C]c1ccco1)CB(O)O + [H]; 105.1
C-B: [CH2]C(=O)C=Cc1ccco1 + O[B]O; 102.2
C-C: O=[C]CB(O)O + [CH]=Cc1ccco1; 100.4
C-H: O=C([CH]B(O)O)C=Cc1ccco1 + [H]; 90.9
C-C: O=[C]C=Cc1ccco1 + [CH2]B(O)O; 84.1